**Bond strengths of C#CCC(C)(C)N(C)C, calculated (isolated molecules, 298.15 K, ±2 kJ/mol)**

{"bond": "C-H", "radicals_formed": "[C]#CCC(C)(C)N(C)C + hydrogen atom, [H]", "bond_dissociation_enthalpy_kj_per_mol": 557.0}
{"bond": "C-C", "radicals_formed": "[C]#C + [CH2]C(C)(C)N(C)C", "bond_dissociation_enthalpy_kj_per_mol": 523.6}
{"bond": "C-H", "radicals_formed": "C#CCC([CH2])(C)N(C)C + hydrogen atom, [H]", "bond_dissociation_enthalpy_kj_per_mol": 424.2}
{"bond": "C-H", "radicals_formed": "C#CCC(C)(C)N([CH2])C + hydrogen atom, [H]", "bond_dissociation_enthalpy_kj_per_mol": 383.0}
{"bond": "C-H", "radicals_formed": "C#C[CH]C(C)(C)N(C)C + hydrogen atom, [H]", "bond_dissociation_enthalpy_kj_per_mol": 369.4}
{"bond": "C-C", "radicals_formed": "C#CC[C](C)N(C)C + methyl radical, [CH3]", "bond_dissociation_enthalpy_kj_per_mol": 338.8}
{"bond": "C-N", "radicals_formed": "C#CCC(C)(C)[N]C + methyl radical, [CH3]", "bond_dissociation_enthalpy_kj_per_mol": 315.4}
{"bond": "C-N", "radicals_formed": "C#CC[C](C)C + C[N]C", "bond_dissociation_enthalpy_kj_per_mol": 314.1}
{"bond": "C-C", "radicals_formed": "C#C[CH2] + C[C](C)N(C)C", "bond_dissociation_enthalpy_kj_per_mol": 290.6}